Geometry (computed, gas phase, Å, at the energy minimum):

25
C7H10ClF3N2OS
C 0.621 -1.179 0.955
F -0.215 3.765 1.953
C 0.094 3.270 0.749
N -0.627 -0.970 -2.624
O 0.425 1.975 0.796
H -2.168 -0.080 0.350
H -1.370 1.660 1.801
C -0.625 1.086 1.256
C 0.421 -0.773 -1.622
H 1.225 -1.509 -1.660
H 2.247 -2.269 1.460
H -1.335 -2.222 1.037
S 0.090 -0.142 2.354
F -0.967 3.503 -0.037
H 0.863 0.212 -1.778
N 1.981 -1.542 0.810
C -0.442 -2.112 0.440
H -1.333 0.975 -0.787
C -0.210 -0.793 -0.256
F 1.121 3.948 0.272
Cl 0.002 -3.620 -0.334
C -1.193 0.318 0.069
H -0.252 -0.821 -3.551
H -0.942 -1.933 -2.592
H 2.586 -0.744 0.941

Structure: NC[C@]12C[C@H](OC(F)(F)F)S[C@@]1(N)[C@@H]2Cl

35
C11H19BrN2O2
O -1.234 0.104 -0.920
H 0.855 -2.149 1.326
H 1.420 -0.598 -1.027
C -0.705 0.725 0.250
C 0.831 0.509 2.204
H -2.019 0.003 -2.902
C -1.776 -1.179 -0.653
N 1.873 -0.275 2.863
N -2.437 -0.906 -2.972
H 2.258 0.242 3.641
C 0.860 2.099 -1.126
H 0.019 -2.279 -0.991
C -0.690 -2.126 -0.176
H -2.551 -1.089 0.120
Br 1.343 3.929 -1.622
C -0.000 -1.533 1.045
C 0.465 -0.083 0.834
O -2.979 -2.821 -1.883
H 2.870 1.356 -1.253
H -0.045 2.720 0.714
H -1.136 -3.092 0.054
H -1.508 0.778 1.000
H 2.419 1.951 0.332
H -1.173 2.619 -0.631
C -2.462 -1.719 -1.896
C 1.662 -0.035 -0.124
C 2.056 1.386 -0.529
H 0.570 1.636 -2.066
H 1.492 -1.130 3.246
H 1.216 1.521 2.086
H -0.090 0.587 2.796
H 2.507 -0.529 0.356
C -0.314 2.136 -0.167
H -0.705 -1.551 1.885
H -2.891 -1.206 -3.814

Structure: NC[C@]12CC[C@H](Br)C[C@H]1O[C@@H](C(N)=O)CC2

35
C11H19BrN2O2
H 1.533 0.922 2.929
C 0.547 2.109 0.570
H 2.279 2.849 1.636
O -0.336 -1.534 0.356
H 2.680 1.839 0.266
H 1.860 0.569 -1.199
C 0.016 0.843 -0.107
C 1.593 -0.532 1.346
N -1.281 -3.730 -0.608
C 1.978 1.954 1.092
H -0.114 2.363 1.405
H -1.684 -0.621 -1.858
Br 3.932 0.512 2.597
C 2.083 0.746 2.005
C -1.734 -1.458 0.111
H 0.502 2.935 -0.141
C -1.483 0.976 -0.399
C -2.234 -2.796 -0.404
C 0.791 0.549 -1.402
H 2.234 -0.790 0.502
O -3.418 -2.964 -0.628
H 1.223 1.522 -3.146
H -3.159 -0.290 -0.964
H -0.366 1.408 -2.864
C 0.163 -0.314 0.887
H -1.984 1.279 0.525
H 1.626 -1.362 2.051
H -1.563 -4.645 -0.907
C -2.076 -0.347 -0.875
H -0.443 -0.057 1.771
H -1.661 1.771 -1.124
H -2.253 -1.268 1.060
N 0.526 1.571 -2.416
H 0.557 -0.466 -1.735
H -0.336 -3.543 -0.331

Structure: NC[C@]12CC[C@H](Br)C[C@@H]1O[C@H](C(N)=O)CC2